Conformers (computed, isolated molecules, atoms numbered as in the SMILES, hydrogens last, ±0.004 eV):

C[C@@H](c1cc2ccccc2[nH]1)[C@@]12CCNC[C@@H]1C2:

conformer	shape	energy above the lowest (eV)
1	C1-C2-C3-C4 -58°; C1-C2-C12-C13 164°; hydrogen bond N11-H···N15 2.12 Å	0.000
2	C1-C2-C3-C4 -6°; C1-C2-C12-C13 -69°	0.016
3	C1-C2-C3-C4 -97°; C1-C2-C12-C13 174°	0.089
4	C1-C2-C3-C4 33°; C1-C2-C12-C13 69°	0.090

C[C@@H](c1cc2ccccc2[nH]1)[C@]12CCNC[C@@H]1C2:

conformer	shape	energy above the lowest (eV)
1	C1-C2-C3-C4 7°; C1-C2-C12-C13 -104°; hydrogen bond N11-H···N15 1.83 Å	0.000
2	C1-C2-C3-C4 -119°; C1-C2-C12-C13 -84°	0.040
3	C1-C2-C3-C4 -99°; C1-C2-C12-C13 174°	0.041
4	C1-C2-C3-C4 -96°; C1-C2-C12-C13 173°	0.074
5	C1-C2-C3-C4 87°; C1-C2-C12-C13 171°	0.089

C[C@@H](c1cc2ccccc2[nH]1)[C@]12CCNC[C@H]1C2:

conformer	shape	energy above the lowest (eV)
1	C1-C2-C3-C4 -9°; C1-C2-C12-C13 -66°	0.000
2	C1-C2-C3-C4 153°; C1-C2-C12-C13 -61°	0.078
3	C1-C2-C3-C4 29°; C1-C2-C12-C13 72°	0.090
4	C1-C2-C3-C4 -98°; C1-C2-C12-C13 179°	0.105
5	C1-C2-C3-C4 -140°; C1-C2-C12-C13 71°	0.142

c1cnc2c(c1)S[C@@H]1SCN[C@@H]21:

conformer	shape	energy above the lowest (eV)
1	differs in other angles	0.000
2	differs in other angles	0.117